Tautomers, computed (gas phase, 298.15 K, from a machine-learned potential, ±2 kJ/mol):

| tautomer A | tautomer B | ΔH (A to B) (kJ/mol) | ΔG (A to B) (kJ/mol) | B at equilibrium (%) |
| --- | --- | --- | --- | --- |
| N=Nc1nc2c(c(N)c1P(CC#CN)CC(=N)O)SNN2 | NC#CCP(CC(N)=O)c1c(NN)nc2nnsc2c1N | -167.1 | -159.2 | >99 |
| N=Nc1[nH]c2c(c(=N)c1P(CC#CN)CC(=N)O)SNN2 | NC#CCP(CC(N)=O)c1c(NN)nc2nnsc2c1N | -255.5 | -248.4 | >99 |
| NC#CCP(CC(N)=O)c1c(N)c2snnc2[nH]c1=NN | NC#CCP(CC(N)=O)c1c(NN)nc2nnsc2c1N | -23.6 | -17.5 | >99 |
| N=Nc1[nH]c2c(c(=N)c1P(CC#CN)CC(N)=O)SNN2 | NC#CCP(CC(N)=O)c1c(NN)nc2nnsc2c1N | -193.3 | -189.4 | >99 |
| CC(O)=CNC(O)C(N)=CO | CC(=O)CNC(=O)C(N)CO | -140.7 | -139.0 | >99 |
| CC(=O)CN=C(O)C(N)CO | CC(=O)CNC(=O)C(N)CO | -49.4 | -50.1 | >99 |
| CC(O)=CN=C(O)C(N)CO | CC(=O)CNC(=O)C(N)CO | -69.6 | -71.1 | >99 |
| CC(O)=CNC(=O)C(N)CO | CC(=O)CNC(=O)C(N)CO | -46.4 | -45.3 | >99 |
| N#Cc1cccc(NC=C(O)O)c1 | N#Cc1cccc(NCC(=O)O)c1 | -90.1 | -90.7 | >99 |
| N#Cc1cccc(N=CC(O)O)c1 | N#Cc1cccc(NCC(=O)O)c1 | -95.1 | -94.6 | >99 |